## Geometry and vibrations, computed (gas phase, Å, at the energy minimum)

### [SiH3][C@H]1C[C@@H]1CCl, C4H9ClSi

15
[SiH3][C@H]1C[C@@H]1CCl C4H9ClSi
C -0.954 -0.253 -0.920
H 0.915 -1.237 -0.271
Si 1.208 1.692 -0.760
H 1.881 0.851 -1.773
H -0.678 -0.333 -1.961
H -2.012 -0.348 -0.724
H -0.710 -2.551 1.136
Cl 0.498 -1.319 2.720
C -0.165 0.690 -0.033
H 0.689 2.907 -1.419
H 2.188 2.091 0.268
C -0.580 -1.485 1.296
C -0.006 -0.806 0.099
H -1.534 -1.043 1.576
H -0.739 1.144 0.767

Harmonic vibrations (cm^-1): 73, 109, 139, 196, 254, 357, 394, 597, 653, 722, 759, 813, 889, 904, 945, 960, 964, 978, 992, 1070, 1090, 1122, 1136, 1226, 1244, 1295, 1296, 1430, 1491, 1503, 2240, 2249, 2258, 3082, 3136, 3142, 3142, 3164, 3226
Zero-point energy: 306 kJ/mol
Entropy at 298.15 K (vibrations below 60 cm^-1 counted as 60): 367.8 J/(mol K)
Rotational constants (GHz): 4.036, 1.153, 0.950

### O=CN(CBr)CCC(=O)O, C5H8BrNO3

18
O=CN(CBr)CCC(=O)O C5H8BrNO3
H -0.488 1.486 0.660
C -0.996 -0.688 -1.742
C 1.708 -0.082 1.038
O -0.337 -0.274 -2.670
H -1.698 -1.530 -1.829
H -2.212 -1.605 0.279
C -0.136 1.023 -0.258
H 1.920 1.652 -0.140
H 3.156 -0.936 1.848
H -0.316 1.707 -1.087
O 3.003 -0.441 1.033
Br -3.445 0.533 0.643
H -1.384 -0.582 1.498
N -0.929 -0.180 -0.476
H 1.682 0.191 -1.068
O 0.956 -0.377 1.934
C -1.832 -0.618 0.514
C 1.349 0.722 -0.178

Harmonic vibrations (cm^-1): 42, 46, 67, 96, 117, 187, 252, 280, 320, 399, 420, 510, 546, 603, 623, 665, 690, 806, 839, 921, 973, 1021, 1028, 1079, 1166, 1181, 1214, 1266, 1284, 1319, 1357, 1409, 1423, 1433, 1455, 1467, 1485, 1503, 1756, 1808, 3002, 3065, 3079, 3118, 3128, 3139, 3213, 3770
Zero-point energy: 362 kJ/mol
Entropy at 298.15 K (vibrations below 60 cm^-1 counted as 60): 442.7 J/(mol K)
Rotational constants (GHz): 1.476, 0.472, 0.389